**Calculated conformers (gas phase, atoms numbered as in the SMILES, hydrogens last, from a machine-learned potential, ±0.1 kcal/mol)**

NC[C@H]1CCN[C@@H]2CCOCN[C@H]12:

conformer,shape,relative energy (kcal/mol)
1,H14-N1-C2-C3 -68°; N1-C2-C3-C4 174°; C2 on C3 axial; C8 on C7 equatorial; N12 on C13 axial,0.00
2,H14-N1-C2-C3 -176°; N1-C2-C3-C4 65°; C2 on C3 axial; C8 on C7 equatorial; N12 on C13 axial,0.21
3,H14-N1-C2-C3 -61°; N1-C2-C3-C4 164°; hydrogen bond N12-H···N1 2.05 Å,2.86
4,H14-N1-C2-C3 -80°; N1-C2-C3-C4 -59°; C2 on C3 axial; C8 on C7 equatorial; N12 on C13 axial,3.08
5,H14-N1-C2-C3 168°; N1-C2-C3-C4 170°; hydrogen bond N12-H···N1 2.18 Å,3.88

NC[C@H]1CCN[C@@H]2CCOCN[C@@H]12:

conformer,shape,relative energy (kcal/mol)
1,H14-N1-C2-C3 -61°; N1-C2-C3-C4 162°; C2 on C3 axial; C8 on C7 equatorial; N12 on C13 equatorial; hydrogen bond N12-H···N1 2.08 Å,0.00
2,H14-N1-C2-C3 -179°; N1-C2-C3-C4 59°; C2 on C3 axial; C8 on C7 equatorial; N12 on C13 equatorial,1.37
3,H14-N1-C2-C3 -173°; N1-C2-C3-C4 -78°; C2 on C3 axial; C8 on C7 equatorial; N12 on C13 equatorial,2.63
4,H14-N1-C2-C3 77°; N1-C2-C3-C4 174°; C2 on C3 axial; C8 on C7 equatorial; N12 on C13 equatorial,3.18
5,H14-N1-C2-C3 170°; N1-C2-C3-C4 153°; C2 on C3 axial; C8 on C7 equatorial; N12 on C13 equatorial; hydrogen bond N12-H···N1 2.20 Å,3.69

NC[C@H]1CCOCCc2c(COc3cccnc3)cncc21:

conformer,shape,relative energy (kcal/mol)
1,H23-N1-C2-C3 -174°; N1-C2-C3-C4 175°; C9-C10-C11-O12 72°; C10-C11-O12-C13 -179°; C11-O12-C13-C14 -179°,0.00
2,H23-N1-C2-C3 66°; N1-C2-C3-C4 175°; C9-C10-C11-O12 175°; C10-C11-O12-C13 178°; C11-O12-C13-C14 0°,0.32
3,H23-N1-C2-C3 68°; N1-C2-C3-C4 177°; C9-C10-C11-O12 -96°; C10-C11-O12-C13 68°; C11-O12-C13-C14 -93°,0.93
4,H23-N1-C2-C3 71°; N1-C2-C3-C4 67°; C9-C10-C11-O12 170°; C10-C11-O12-C13 -79°; C11-O12-C13-C14 9°,0.96
5,H23-N1-C2-C3 -83°; N1-C2-C3-C4 70°; C9-C10-C11-O12 -57°; C10-C11-O12-C13 -69°; C11-O12-C13-C14 -8°,1.59

NC[C@H]1CCS[C@](S)(CS(N)(=O)=O)C1:

conformer,shape,relative energy (kcal/mol)
1,H15-N1-C2-C3 -71°; N1-C2-C3-C4 160°; S6-C7-S8-H24 -58°; S6-C7-C9-S10 -83°; C7-C9-S10-N11 -74°; hydrogen bond N11-H···N1 2.02 Å,0.00
2,H15-N1-C2-C3 -67°; N1-C2-C3-C4 -179°; S6-C7-S8-H24 168°; S6-C7-C9-S10 -169°; C7-C9-S10-N11 -166°; C2 on C3 axial; S8 on C7 axial; C9 on C7 equatorial,0.45
3,H15-N1-C2-C3 71°; N1-C2-C3-C4 -179°; S6-C7-S8-H24 -73°; S6-C7-C9-S10 56°; C7-C9-S10-N11 -75°; C2 on C3 axial; S8 on C7 axial; C9 on C7 equatorial,0.66
4,H15-N1-C2-C3 -160°; N1-C2-C3-C4 -180°; S6-C7-S8-H24 -56°; S6-C7-C9-S10 -55°; C7-C9-S10-N11 77°; C2 on C3 axial; S8 on C7 axial; C9 on C7 equatorial,0.89
5,H15-N1-C2-C3 -78°; N1-C2-C3-C4 68°; S6-C7-S8-H24 178°; S6-C7-C9-S10 -168°; C7-C9-S10-N11 -165°; C2 on C3 axial; S8 on C7 axial; C9 on C7 equatorial,1.29

NC[C@H]1CCS[C@@](S)(CS(N)(=O)=O)C1:

conformer,shape,relative energy (kcal/mol)
1,H15-N1-C2-C3 71°; N1-C2-C3-C4 63°; S6-C7-S8-H24 51°; S6-C7-C9-S10 -171°; C7-C9-S10-N11 81°; C2 on C3 equatorial; S8 on C7 axial; C9 on C7 equatorial,0.00
2,H15-N1-C2-C3 -162°; N1-C2-C3-C4 176°; S6-C7-S8-H24 55°; S6-C7-C9-S10 61°; C7-C9-S10-N11 -71°; C2 on C3 equatorial; S8 on C7 axial; C9 on C7 equatorial,0.32
3,H15-N1-C2-C3 56°; N1-C2-C3-C4 63°; S6-C7-S8-H24 -180°; S6-C7-C9-S10 168°; C7-C9-S10-N11 167°; C2 on C3 equatorial; S8 on C7 axial; C9 on C7 equatorial,0.34
4,H15-N1-C2-C3 -53°; N1-C2-C3-C4 174°; S6-C7-S8-H24 -168°; S6-C7-C9-S10 61°; C7-C9-S10-N11 -73°; C2 on C3 equatorial; S8 on C7 axial; C9 on C7 equatorial,0.87
5,H15-N1-C2-C3 70°; N1-C2-C3-C4 63°; S6-C7-S8-H24 68°; S6-C7-C9-S10 -52°; C7-C9-S10-N11 -169°; C2 on C3 equatorial; S8 on C7 axial; C9 on C7 equatorial,1.43

NC[C@H]1CCSC[C@H]1NCN1CC[C@@H]2CO[C@@H]21:

conformer,shape,relative energy (kcal/mol)
1,H18-N1-C2-C3 -165°; N1-C2-C3-C4 -176°; C7-C8-N9-C10 -67°; C8-N9-C10-N11 -172°; N9-C10-N11-C12 70°; C2 on C3 equatorial; N9 on C8 axial,0.00
2,H18-N1-C2-C3 -173°; N1-C2-C3-C4 -56°; C7-C8-N9-C10 -78°; C8-N9-C10-N11 161°; N9-C10-N11-C12 -59°; C2 on C3 equatorial; N9 on C8 axial; hydrogen bond N9-H···N1 2.08 Å,1.34
3,H18-N1-C2-C3 52°; N1-C2-C3-C4 65°; C7-C8-N9-C10 -69°; C8-N9-C10-N11 -173°; N9-C10-N11-C12 72°; C2 on C3 equatorial; N9 on C8 axial,1.39
4,H18-N1-C2-C3 171°; N1-C2-C3-C4 154°; C7-C8-N9-C10 -88°; C8-N9-C10-N11 82°; N9-C10-N11-C12 -171°; hydrogen bond N9-H···N1 2.07 Å,1.63
5,H18-N1-C2-C3 -59°; N1-C2-C3-C4 -50°; C7-C8-N9-C10 -68°; C8-N9-C10-N11 -176°; N9-C10-N11-C12 56°; hydrogen bond N1-H···N9 2.28 Å; hydrogen bond N9-H···O16 2.24 Å,2.29